Electron affinities of radicals (calculated, gas phase, 298.15 K, from a machine-learned potential, ±2 kJ/mol)

radical: anion | electron affinity (kJ/mol)
[O]P(=O)(O)OCC(O)Cl: O=P([O-])(O)OCC(O)Cl | 490
[CH2]C(=O)Oc1cc(N)cc(C(C)(C)C)c1: [CH2-]C(=O)Oc1cc(N)cc(C(C)(C)C)c1 | 207
CC(=O)Oc1cc([NH])cc(C(C)(C)C)c1: CC(=O)Oc1cc([NH-])cc(C(C)(C)C)c1 | 190
C=CC(CC#N)SC=CB([O])O: C=CC(CC#N)SC=CB([O-])O | 311
[CH2]S(=O)C1CC(=O)OC1=O: [CH2-]S(=O)C1CC(=O)OC1=O | 261
CS(=O)[C]1CC(=O)OC1=O: CS(=O)[C-]1CC(=O)OC1=O | 313
CS(=O)C1[CH]C(=O)OC1=O: CS(=O)C1[CH-]C(=O)OC1=O | 302